**Conformers, calculated (isolated molecules, atoms numbered as in the SMILES, hydrogens last, from a machine-learned potential, ±0.1 kcal/mol)**

**FN1CCO[C@H](Br)C1**

| conformer | shape | ΔE (kcal/mol) |
| --- | --- | --- |
| 1 | F1 on N2 axial; Br7 on C6 axial | 0.00 |
| 2 | F1 on N2 equatorial; Br7 on C6 equatorial | 0.27 |
| 3 | differs in other angles | 4.13 |

15
FN1CCO[C@H](Br)C1 conformer 1, 0.00 kcal/mol
F 0.860 1.820 0.358
N 0.497 0.660 1.125
C 1.270 -0.422 0.521
C 0.853 -0.717 -0.903
O -0.537 -1.045 -0.944
C -1.345 -0.032 -0.478
Br -1.480 1.453 -1.790
C -0.930 0.477 0.898
H 2.322 -0.151 0.583
H 1.095 -1.293 1.153
H 1.373 -1.588 -1.292
H 1.042 0.138 -1.553
H -2.359 -0.417 -0.449
H -1.223 -0.288 1.621
H -1.438 1.404 1.148

15
FN1CCO[C@H](Br)C1 conformer 2, 0.27 kcal/mol
F -0.195 -1.546 2.006
N 0.349 -0.805 0.909
C 0.117 0.590 1.243
C 0.567 1.398 0.040
O -0.182 1.042 -1.118
C -0.022 -0.319 -1.391
Br -1.086 -0.726 -2.947
C -0.484 -1.179 -0.227
H -0.941 0.776 1.450
H 0.714 0.842 2.116
H 1.634 1.237 -0.143
H 0.387 2.457 0.201
H 1.011 -0.544 -1.663
H -1.543 -0.989 -0.031
H -0.326 -2.232 -0.445

15
FN1CCO[C@H](Br)C1 conformer 3, 4.13 kcal/mol
F -2.327 -0.314 -0.988
N -1.314 0.156 -0.096
C -0.455 1.012 -0.923
C 0.967 0.967 -0.353
O 0.928 0.701 1.044
C 0.445 -0.557 1.317
Br 1.905 -1.901 1.374
C -0.575 -1.039 0.289
H -0.867 2.018 -0.906
H -0.452 0.640 -1.949
H 1.462 1.925 -0.469
H 1.570 0.202 -0.846
H 0.059 -0.550 2.329
H -0.089 -1.512 -0.569
H -1.258 -1.748 0.747

**NS(=O)(=O)C(=O)[C@H]1CCCCNC1**

| conformer | shape | ΔE (kcal/mol) |
| --- | --- | --- |
| 1 | H14-N1-S2-O3 -177°; N1-S2-C5-O6 4°; S2-C5-C7-C8 154° | 0.00 |
| 2 | H14-N1-S2-O3 -179°; N1-S2-C5-O6 4°; S2-C5-C7-C8 97° | 0.95 |
| 3 | H14-N1-S2-O3 30°; N1-S2-C5-O6 -125°; S2-C5-C7-C8 -95°; hydrogen bond N1-H···N12 2.09 Å | 1.34 |
| 4 | H14-N1-S2-O3 -178°; N1-S2-C5-O6 15°; S2-C5-C7-C8 -35° | 1.51 |
| 5 | H14-N1-S2-O3 178°; N1-S2-C5-O6 -20°; S2-C5-C7-C8 -91°; hydrogen bond N12-H···O4 2.28 Å | 1.89 |

**C[P@](C[N+](=O)[O-])[C@H]1CCCN1**

| conformer | shape | ΔE (kcal/mol) |
| --- | --- | --- |
| 1 | C1-P2-C3-N4 -51°; P2-C3-N4-O5 -88°; C1-P2-C7-C8 -180° | 0.00 |
| 2 | C1-P2-C3-N4 -48°; P2-C3-N4-O5 90°; C1-P2-C7-C8 167° | 0.00 |
| 3 | C1-P2-C3-N4 -171°; P2-C3-N4-O5 -94°; C1-P2-C7-C8 -64° | 0.34 |
| 4 | C1-P2-C3-N4 -54°; P2-C3-N4-O5 -95°; C1-P2-C7-C8 -78°; hydrogen bond N11-H···O5 2.19 Å | 0.42 |
| 5 | C1-P2-C3-N4 80°; P2-C3-N4-O5 96°; C1-P2-C7-C8 -76° | 1.95 |

**C[P@](C[N+](=O)[O-])[C@@H]1CCCN1**

| conformer | shape | ΔE (kcal/mol) |
| --- | --- | --- |
| 1 | C1-P2-C3-N4 -48°; P2-C3-N4-O5 92°; C1-P2-C7-C8 -85° | 0.00 |
| 2 | C1-P2-C3-N4 -32°; P2-C3-N4-O5 94°; C1-P2-C7-C8 -64° | 1.91 |
| 3 | C1-P2-C3-N4 -58°; P2-C3-N4-O5 -95°; C1-P2-C7-C8 35° | 2.83 |
| 4 | C1-P2-C3-N4 157°; P2-C3-N4-O5 -104°; C1-P2-C7-C8 175° | 3.43 |
| 5 | C1-P2-C3-N4 -47°; P2-C3-N4-O5 -115°; C1-P2-C7-C8 171° | 3.69 |